Distorted molecules, calculated forces (kcal/mol/Å, ±0.2) and positions (Å). Atoms in the order of the SMILES, hydrogens last

# C=C(/C=C/Cl)COC

Energy above the relaxed shape: 13.7 kcal/mol

| atom | Fx (kcal/mol/Å) | Fy (kcal/mol/Å) | Fz (kcal/mol/Å) | x (Å) | y (Å) | z (Å) |
| --- | --- | --- | --- | --- | --- | --- |
| C1 | -1.6 | -2.0 | 5.2 | -1.132 | 1.361 | -1.120 |
| C2 | 14.9 | 11.6 | 25.4 | -0.147 | 0.823 | -0.385 |
| C3 | 0.2 | -0.2 | -2.1 | 1.165 | 0.589 | -0.979 |
| C4 | -0.5 | 0.6 | -0.6 | 2.185 | 0.013 | -0.336 |
| Cl5 | 0.2 | 0.0 | 0.1 | 3.718 | -0.218 | -1.090 |
| C6 | -150.5 | -119.0 | -128.3 | -0.296 | 0.567 | 1.143 |
| O7 | 18.3 | 17.6 | 14.9 | -0.094 | -0.849 | 1.407 |
| C8 | -2.0 | 13.1 | -1.5 | -0.966 | -1.757 | 0.767 |
| H9 | 0.4 | 1.9 | 0.6 | -2.112 | 1.537 | -0.697 |
| H10 | -0.5 | -3.3 | -0.8 | -0.973 | 1.645 | -2.151 |
| H11 | 0.3 | -0.7 | -0.4 | 1.305 | 0.905 | -2.006 |
| H12 | 0.1 | -0.3 | 0.0 | 2.127 | -0.366 | 0.672 |
| H13 | 32.3 | 6.9 | 5.5 | -1.411 | 0.739 | 1.328 |
| H14 | 87.8 | 72.7 | 82.4 | 0.287 | 1.096 | 1.692 |
| H15 | 1.1 | 1.4 | 0.8 | -0.716 | -2.748 | 1.133 |
| H16 | -0.3 | -0.2 | -0.4 | -2.010 | -1.534 | 1.014 |
| H17 | -0.2 | -0.2 | -0.8 | -0.849 | -1.731 | -0.318 |

Bond to hydrogen, length, relaxed length, force on H away from its neighbour:
C1–H9 1.082 1.082 0.2
C1–H10 1.081 1.081 -0.2
C3–H11 1.084 1.084 0.2
C4–H12 1.078 1.078 0.1
C6–H13 1.143 1.095 -29.6
C6–H14 0.960 1.091 140.5
C8–H15 1.086 1.086 -0.8
C8–H16 1.096 1.096 0.2
C8–H17 1.092 1.092 0.8

# C/N=C(\CF)COC(F)(F)F

Energy above the relaxed shape: 17.6 kcal/mol

| atom | Fx (kcal/mol/Å) | Fy (kcal/mol/Å) | Fz (kcal/mol/Å) | x (Å) | y (Å) | z (Å) |
| --- | --- | --- | --- | --- | --- | --- |
| C1 | -0.8 | -0.1 | 0.0 | -0.622 | 2.581 | 1.224 |
| N2 | 0.1 | 0.6 | 0.4 | -0.821 | 1.590 | 0.172 |
| C3 | -0.4 | 0.4 | -1.3 | 0.000 | 0.625 | 0.079 |
| C4 | -0.3 | -0.5 | -0.4 | 1.170 | 0.369 | 0.995 |
| F5 | 0.1 | 0.0 | 0.1 | 2.185 | -0.254 | 0.293 |
| C6 | -0.4 | -1.7 | 3.3 | -0.213 | -0.371 | -1.023 |
| O7 | 2.1 | 29.1 | -1.9 | -0.327 | -1.658 | -0.386 |
| C8 | 15.0 | 168.2 | -106.3 | -0.380 | -2.697 | -1.227 |
| F9 | -19.4 | -221.8 | 142.5 | -0.465 | -3.671 | -0.599 |
| F10 | -12.9 | 13.6 | -18.9 | -1.432 | -2.634 | -2.051 |
| F11 | 15.4 | 11.4 | -17.9 | 0.706 | -2.788 | -2.002 |
| H12 | 0.0 | 0.0 | 0.0 | -0.587 | 2.127 | 2.216 |
| H13 | 0.2 | -0.1 | 0.1 | -1.450 | 3.282 | 1.199 |
| H14 | 0.4 | 0.1 | 0.2 | 0.302 | 3.139 | 1.065 |
| H15 | 0.2 | 0.4 | 0.1 | 0.869 | -0.291 | 1.811 |
| H16 | 0.1 | 0.3 | 0.2 | 1.566 | 1.296 | 1.403 |
| H17 | 0.1 | 0.1 | -0.4 | 0.638 | -0.385 | -1.702 |
| H18 | 0.4 | 0.1 | 0.1 | -1.130 | -0.127 | -1.551 |

Bond to hydrogen, length, relaxed length, force on H away from its neighbour:
C1–H12 1.092 1.092 0.0
C1–H13 1.085 1.085 -0.2
C1–H14 1.091 1.091 0.4
C4–H15 1.092 1.092 -0.2
C4–H16 1.087 1.087 0.4
C6–H17 1.089 1.089 0.3
C6–H18 1.086 1.086 -0.4

# C=CCCCCc1ccc(C)cc1

Energy above the relaxed shape: 9.4 kcal/mol

| atom | Fx (kcal/mol/Å) | Fy (kcal/mol/Å) | Fz (kcal/mol/Å) | x (Å) | y (Å) | z (Å) |
| --- | --- | --- | --- | --- | --- | --- |
| C1 | 18.3 | -17.5 | 5.5 | 1.349 | -2.026 | -4.459 |
| C2 | -10.5 | 32.2 | 13.7 | 1.181 | -1.108 | -3.530 |
| C3 | 14.4 | 12.1 | 11.0 | 1.941 | -0.999 | -2.256 |
| C4 | -49.5 | 12.3 | 14.4 | 1.087 | -1.140 | -1.023 |
| C5 | -22.5 | 32.5 | -5.6 | 1.832 | -1.027 | 0.310 |
| C6 | -5.7 | -22.2 | -20.5 | 0.919 | -1.172 | 1.555 |
| C7 | -11.5 | -23.4 | -6.6 | -0.127 | -0.101 | 1.635 |
| C8 | 70.0 | 23.7 | 17.2 | 0.177 | 1.166 | 2.048 |
| C9 | -16.1 | 33.8 | 13.8 | -0.749 | 2.171 | 2.087 |
| C10 | -16.8 | 12.1 | -2.9 | -2.078 | 1.912 | 1.755 |
| C11 | 17.9 | 24.7 | -30.1 | -3.141 | 2.997 | 1.870 |
| C12 | 11.9 | -1.4 | 1.9 | -2.434 | 0.628 | 1.331 |
| C13 | -7.7 | -9.8 | 0.6 | -1.450 | -0.360 | 1.269 |
| H14 | -4.9 | 1.3 | -0.9 | 2.127 | -2.779 | -4.338 |
| H15 | -9.8 | 1.3 | -15.8 | 0.753 | -2.077 | -5.332 |
| H16 | 1.9 | -11.8 | -3.1 | 0.447 | -0.298 | -3.652 |
| H17 | -3.5 | -6.7 | -8.2 | 2.446 | -0.018 | -2.159 |
| H18 | 10.6 | -9.6 | -5.2 | 2.717 | -1.743 | -2.195 |
| H19 | 3.9 | 5.7 | -2.7 | 0.552 | -2.107 | -1.032 |
| H20 | 23.7 | -22.8 | 1.2 | 0.258 | -0.347 | -1.050 |
| H21 | 19.5 | -17.0 | 5.5 | 2.611 | -1.746 | 0.314 |
| H22 | 0.6 | -10.2 | 1.1 | 2.285 | -0.017 | 0.350 |
| H23 | 7.5 | 14.8 | -2.7 | 0.417 | -2.169 | 1.542 |
| H24 | 6.8 | 3.9 | 10.7 | 1.539 | -1.176 | 2.434 |
| H25 | -39.2 | -13.4 | -12.1 | 1.253 | 1.430 | 2.362 |
| H26 | -7.5 | -23.7 | -10.8 | -0.459 | 3.187 | 2.456 |
| H27 | -15.9 | -33.2 | 11.0 | -2.658 | 4.033 | 1.785 |
| H28 | -1.0 | 4.4 | 2.5 | -3.707 | 2.893 | 2.789 |
| H29 | 7.7 | -3.3 | 15.3 | -3.839 | 2.953 | 1.004 |
| H30 | 4.3 | 2.9 | 1.7 | -3.460 | 0.389 | 1.059 |
| H31 | 2.9 | 8.3 | -0.1 | -1.730 | -1.377 | 0.977 |

Bond to hydrogen, length, relaxed length, force on H away from its neighbour:
C1–H14 1.089 1.084 -4.5
C1–H15 1.058 1.080 18.5
C2–H16 1.100 1.086 -9.6
C3–H17 1.108 1.094 -8.2
C3–H18 1.077 1.093 14.0
C4–H19 1.105 1.093 -6.9
C4–H20 1.148 1.093 -32.9
C5–H21 1.060 1.094 25.9
C5–H22 1.108 1.094 -9.0
C6–H23 1.116 1.092 -16.6
C6–H24 1.076 1.093 12.6
C8–H25 1.152 1.083 -43.0
C9–H26 1.119 1.083 -27.0
C11–H27 1.146 1.089 -37.5
C11–H28 1.084 1.091 2.2
C11–H29 1.113 1.089 -16.6
C12–H30 1.088 1.083 -5.1
C13–H31 1.095 1.083 -8.4